## Geometry, calculated (isolated molecules, Å, at the energy minimum)

21
C7H9NO4
H 2.3675 -0.2860 1.9086
C -0.0353 0.1548 0.5866
H -0.1256 -1.9710 1.1348
O 1.7656 -1.5332 0.2869
O -2.1232 1.1549 1.0112
O -0.9648 0.5023 2.8128
H 2.0737 -2.0526 2.3253
N 1.1372 0.0081 -2.1132
O -0.6940 1.0942 -2.8825
H -1.5994 2.1900 -0.7019
H 1.5766 -0.5398 -1.3894
C -0.8490 0.1501 -0.7060
C 0.5731 -1.1536 0.9920
C -1.9275 1.1931 -0.4146
C -0.1275 0.4673 -2.0044
H 1.6077 0.1543 -2.9877
H 0.7470 0.9184 0.5443
H -1.3181 -0.8305 -0.8267
H -2.8788 0.9802 -0.8874
C 1.8516 -1.2102 1.6862
C -1.0568 0.6091 1.6252

Structure: NC(=O)[C@@H]1COC(=O)[C@H]1[C@@H]1CO1

30
C11H13F3N2O
H 0.5049 -2.1131 -2.2909
H 1.7600 1.0586 -3.2373
N -0.5773 -0.6940 4.3550
C -0.2592 1.0880 -1.8295
C 1.7431 0.1032 -2.7206
C -1.3049 0.5132 0.3834
H -2.2126 0.2212 -1.5357
H 0.4592 -1.5779 -0.6039
H -0.9913 -1.4847 -1.6084
H -2.9577 -0.8507 0.4678
C -0.0119 0.6658 2.4259
C 2.8970 0.0941 -1.7404
C -2.1287 -0.4157 1.0127
C -0.2430 1.0480 1.1126
O 0.1253 2.1833 -2.2033
H 0.4179 1.7689 0.6475
F 4.0505 0.3080 -2.3816
C 0.0880 -1.3752 -1.6080
C -0.8451 -0.2627 3.0536
H -1.3842 -1.0355 4.8500
C -1.9089 -0.8009 2.3290
H -0.0658 -0.0291 4.9109
H 0.8251 1.0853 2.9692
H -2.0259 1.9122 -1.0892
C -1.5486 0.9350 -1.0466
F 2.7698 1.0292 -0.8005
N 0.4642 -0.0513 -2.0777
H -2.5597 -1.5296 2.7952
H 1.9138 -0.7072 -3.4285
F 3.0061 -1.0863 -1.1106

Structure: CN(CC(F)(F)F)C(=O)Cc1ccc(N)cc1

25
C8H7F3N6S
H -2.1457 -2.2928 1.9022
C -1.0636 -1.2843 0.5027
C -0.3322 0.7222 -0.9054
C 0.1858 2.0258 -0.9040
H -1.6828 -1.5315 -0.3555
S -0.8056 -0.0585 -2.4213
N 1.4259 -3.5781 -0.4918
C -0.4767 0.1052 0.3467
N 1.7996 -3.4790 0.8064
N -1.8270 -1.3578 1.6995
F 0.7262 4.0643 -1.9438
F 1.3227 2.2641 -2.9512
C 0.4302 1.8862 1.4653
N 0.3826 -2.8508 -0.7244
H -1.3328 -0.9528 2.4816
H 0.9321 -2.3304 2.3856
C 0.3717 2.8002 -2.1880
N -0.0807 0.6593 1.4915
H 0.7361 2.3039 2.4143
H -0.3284 -1.2737 -2.1067
C 0.9403 -2.6509 1.3606
N 0.0531 -2.2608 0.4370
F -0.7555 2.8400 -2.9038
H 0.9633 3.6155 0.3098
C 0.5616 2.6148 0.2925

Structure: N[C@@H](c1nccc(C(F)(F)F)c1S)n1cnnn1

30
C9H18NOP
H -2.1574 2.2150 -2.5805
N 1.0689 -0.8002 -0.4546
H -0.4817 -0.2627 0.8154
H -0.8446 -3.9789 1.5189
H 1.4988 -0.1031 -2.3571
H 1.3307 2.3510 2.7100
H 2.4050 0.4680 1.5975
H 1.9389 -1.3079 -0.4748
H -0.2821 -2.5416 3.9824
H -1.2849 0.0233 -3.0232
C 0.7466 1.6002 2.1979
H 0.7540 1.8641 -3.4100
C 1.3238 0.5653 1.5898
H 0.5869 -1.0056 3.9706
H -0.3294 1.7228 2.1955
H -0.4837 -3.1794 -0.0141
H -1.6304 -2.4379 1.1214
C -0.0843 -1.6425 3.3992
C -0.7060 -3.0115 1.0378
H -1.4846 2.5583 -4.1776
C 0.5780 -0.5289 0.8854
P 0.7055 -2.1395 1.8210
C 0.9326 0.1415 -1.4653
H 0.1190 3.1616 -2.3995
H -1.0251 -1.1137 3.2363
C -0.0059 2.1092 -2.6653
C -1.3809 1.9262 -3.2974
H -0.3905 1.5105 -0.5659
O -1.5812 0.5955 -3.7379
C 0.1642 1.2408 -1.4562

Structure: C=C[C@@H](N/C=C/CCO)P(C)C

30
C9H18NOP
N 0.4785 0.2843 0.1499
H 0.2814 -1.8868 1.3343
H 1.5444 1.2435 1.6495
P 1.2482 0.2064 -2.5209
C -0.3652 -0.6621 -2.6542
H -1.1693 0.0699 -2.7308
C 0.6312 0.6896 1.4684
H -0.9103 -2.1513 3.3114
C -1.5061 -0.3142 2.3484
C 0.1728 2.3597 -1.1914
H 1.8472 -1.6685 -1.0522
H 0.5883 3.0303 -1.9359
H -0.5576 -1.3339 -1.8157
H -1.5290 3.5522 -0.8800
C -0.9936 2.6518 -0.6173
H -0.3635 -1.2526 -3.5695
C 0.9864 1.1259 -0.9116
H -2.0014 -0.0357 1.4122
C -0.1979 0.4089 2.4878
H -1.4304 2.0141 0.1390
H -2.1757 -0.0209 3.1590
H 1.9966 1.4403 -0.6241
H 2.4176 -1.8977 -2.7205
H 3.2779 -0.7963 -1.6477
O -0.5865 -2.2966 1.2678
C -1.3572 -1.8310 2.3657
C 2.2917 -1.1744 -1.9152
H -0.4024 -0.1640 -0.0524
H -2.3305 -2.3094 2.2709
H 0.1142 0.7182 3.4751

Structure: C=C[C@@H](N/C=C\CCO)P(C)C

37
C12H21NO2S
C 1.4634 0.3974 -1.9157
H 1.2249 -1.5700 -2.8205
H 2.7238 -0.7445 -3.2417
C 0.2897 0.1495 -0.9313
H 3.4040 1.3163 -2.0323
H 3.0257 0.7277 -0.4166
H -0.5470 0.2308 2.3648
H 0.4880 2.1301 -2.8236
H 2.2782 2.2093 -1.0189
H -1.6775 -1.0010 4.3636
C -1.4327 1.1543 0.6260
H -0.5609 -0.1583 -1.5523
H 0.7034 -1.9349 -0.5090
H -2.2471 0.9331 -0.0687
C -0.1389 1.3900 -0.1482
C -1.2662 -0.0257 1.5813
H 1.7155 1.3715 -3.8295
H -0.6810 -2.1158 1.5165
C 0.9146 1.1714 -3.1173
C 2.6048 1.2080 -1.2978
C -2.4364 -1.4303 3.7155
H -3.3665 -1.5664 4.2626
H -2.1139 -2.3749 3.2883
C 2.0200 -0.9307 -2.4303
H 0.6533 1.6724 0.5498
O -3.1875 0.9567 3.0497
H -0.2788 2.2320 -0.8251
S -2.8197 -0.2825 2.4279
C 1.5663 -0.8228 1.0035
H 0.1417 0.5974 -3.6312
C 0.4702 -1.0287 0.0490
O -3.7258 -0.9227 1.5155
N 2.3915 -0.6668 1.7994
H -1.7139 2.0425 1.1885
H -1.6119 -1.5580 0.1277
C -0.8296 -1.2786 0.8342
H 2.5562 -1.4777 -1.6539

Structure: CC(C)(C)[C@@H]1CC[C@@H](S(C)(=O)=O)C[C@@H]1C#N